Conformers (calculated, isolated molecules, atoms numbered as in the SMILES, hydrogens last, ±0.1 kcal/mol)

CN1CC[C@@H]2CC[C@H](Cl)CCC[C@H]21

conformer: shape, relative energy (kcal/mol)
1: differs in other angles, 0.00
2: differs in other angles, 0.74
3: differs in other angles, 0.97
4: differs in other angles, 1.87
5: differs in other angles, 1.98

CN1CC[C@@H]2CCC[C@H]2C1

1: C1 on N2 equatorial; C6 on C5 equatorial; C8 on C9 equatorial, 0.00
2: differs in other angles, 6.05

CN1CC[C@@H]2CCCN[C@H]2C1

1: C1 on N2 equatorial; C6 on C5 equatorial; N9 on C10 equatorial; C4 on C5 equatorial; C11 on C10 equatorial, 0.00
2: differs in other angles, 7.02

CN1CC[C@@H]2CCOC[C@H]2C1

1: C1 on N2 equatorial; C6 on C5 equatorial; C9 on C10 equatorial; C4 on C5 equatorial; C11 on C10 equatorial, 0.00
2: differs in other angles, 5.30
3: differs in other angles, 5.73